Effects of one substituent (calculated, gas phase, 298.15 K, from a machine-learned potential, ±0.6 kcal/mol):

Bond dissociation enthalpy:

{"substituent": "acetoxy", "molecule": "CC(=O)Oc1cccc(C(=O)OCCN)c1", "product": "CC(=O)Oc1cccc([C]=O)c1 + NCC[O]", "bond_dissociation_enthalpy_kcal_per_mol": 100.5}
{"substituent": "methoxy", "molecule": "COc1cccc(C(=O)OCCN)c1", "product": "COc1cccc([C]=O)c1 + NCC[O]", "bond_dissociation_enthalpy_kcal_per_mol": 100.2}
{"substituent": "methyl", "molecule": "Cc1cccc(C(=O)OCCN)c1", "product": "Cc1cccc([C]=O)c1 + NCC[O]", "bond_dissociation_enthalpy_kcal_per_mol": 100.1}
{"substituent": "ethynyl", "molecule": "C#Cc1cccc(C(=O)OCCN)c1", "product": "C#Cc1cccc([C]=O)c1 + NCC[O]", "bond_dissociation_enthalpy_kcal_per_mol": 100.4}
{"substituent": "vinyl", "molecule": "C=Cc1cccc(C(=O)OCCN)c1", "product": "C=Cc1cccc([C]=O)c1 + NCC[O]", "bond_dissociation_enthalpy_kcal_per_mol": 100.3}

{"substituent": "methylsulfonyl", "molecule": "CS(=O)(=O)c1nc2ccc(S)cc2[nH]1", "product": "CS(=O)(=O)c1nc2[c]cc(S)cc2[nH]1 + [H]", "bond_dissociation_enthalpy_kcal_per_mol": 114.9}
{"substituent": "methoxycarbonyl", "molecule": "COC(=O)c1nc2ccc(S)cc2[nH]1", "product": "COC(=O)c1nc2[c]cc(S)cc2[nH]1 + [H]", "bond_dissociation_enthalpy_kcal_per_mol": 114.7}
{"substituent": "hydroxymethyl", "molecule": "OCc1nc2ccc(S)cc2[nH]1", "product": "OCc1nc2[c]cc(S)cc2[nH]1 + [H]", "bond_dissociation_enthalpy_kcal_per_mol": 114.4}
{"substituent": "acetyl", "molecule": "CC(=O)c1nc2ccc(S)cc2[nH]1", "product": "CC(=O)c1nc2[c]cc(S)cc2[nH]1 + [H]", "bond_dissociation_enthalpy_kcal_per_mol": 114.7}
{"substituent": "ethyl", "molecule": "CCc1nc2ccc(S)cc2[nH]1", "product": "CCc1nc2[c]cc(S)cc2[nH]1 + [H]", "bond_dissociation_enthalpy_kcal_per_mol": 114.4}

Proton affinity:

{"substituent": "hydroxymethyl", "molecule": "CC(=O)C(=O)CCO", "product": "CC(=[OH+])C(=O)CCO", "proton_affinity_kcal_per_mol": 200.6}
{"substituent": "allyl", "molecule": "C=CCCC(=O)C(C)=O", "product": "C=CCCC(=O)C(C)=[OH+]", "proton_affinity_kcal_per_mol": 192.7}
{"substituent": "dimethylphosphino", "molecule": "CC(=O)C(=O)CP(C)C", "product": "CC(=[OH+])C(=O)CP(C)C", "proton_affinity_kcal_per_mol": 195.1}
{"substituent": "cyanomethyl", "molecule": "CC(=O)C(=O)CCC#N", "product": "CC(=[OH+])C(=O)CCC#N", "proton_affinity_kcal_per_mol": 188.2}
{"substituent": "methyl", "molecule": "CCC(=O)C(C)=O", "product": "CCC(=O)C(C)=[OH+]", "proton_affinity_kcal_per_mol": 190.6}